**Computed enthalpies of homolysis (gas phase, 298.15 K, ±2 kJ/mol)**

CN(C)c1ccc2ccc(Br)nc2c1:

bond	radicals formed	enthalpy of homolysis (kJ/mol)
C-N	methyl radical ([CH3]) + C[N]c1ccc2ccc(Br)nc2c1	295
C-N	C[N]C + Brc1ccc2cc[c]cc2n1	403
C-Br	CN(C)c1ccc2cc[c]nc2c1 + bromine atom ([Br])	323
C-H	[CH2]N(C)c1ccc2ccc(Br)nc2c1 + hydrogen atom ([H])	377
C-H	CN(C)c1[c]cc2ccc(Br)nc2c1 + hydrogen atom ([H])	465
C-H	CN(C)c1c[c]c2ccc(Br)nc2c1 + hydrogen atom ([H])	472
C-H	CN(C)c1ccc2[c]cc(Br)nc2c1 + hydrogen atom ([H])	471
C-H	CN(C)c1ccc2c[c]c(Br)nc2c1 + hydrogen atom ([H])	480
C-H	CN(C)c1[c]c2nc(Br)ccc2cc1 + hydrogen atom ([H])	478

NC(=O)COCO:

bond	radicals formed	enthalpy of homolysis (kJ/mol)
C-N	amino radical ([NH2]) + O=[C]COCO	420
C-C	N[C]=O + [CH2]OCO	356
C-O	[CH2]C(N)=O + [O]CO	342
C-O	NC(=O)C[O] + [CH2]O	371
C-O	[CH2]OCC(N)=O + hydroxyl radical ([OH])	410
N-H	[NH]C(=O)COCO + hydrogen atom ([H])	477
C-H	NC(=O)[CH]OCO + hydrogen atom ([H])	366
C-H	NC(=O)CO[CH]O + hydrogen atom ([H])	408
O-H	NC(=O)COC[O] + hydrogen atom ([H])	441